**Conformers (calculated, isolated molecules, atoms numbered as in the SMILES, hydrogens last, machine-learned potential, ±0.4 kJ/mol)**

**O=C(C[SiH3])C(=O)CCc1ccccc1**

conformer  shape                                                                                         energy above the lowest (kJ/mol)
1          O1-C2-C3-Si4 99°; O1-C2-C5-O6 166°; C2-C5-C7-C8 -56°; C5-C7-C8-C9 -45°; C7-C8-C9-C10 -50°     0.00
2          O1-C2-C3-Si4 94°; O1-C2-C5-O6 165°; C2-C5-C7-C8 -150°; C5-C7-C8-C9 65°; C7-C8-C9-C10 73°      1.24
3          O1-C2-C3-Si4 -91°; O1-C2-C5-O6 -179°; C2-C5-C7-C8 178°; C5-C7-C8-C9 -179°; C7-C8-C9-C10 -89°  3.51
4          O1-C2-C3-Si4 91°; O1-C2-C5-O6 176°; C2-C5-C7-C8 -77°; C5-C7-C8-C9 179°; C7-C8-C9-C10 -85°     4.45
5          O1-C2-C3-Si4 85°; O1-C2-C5-O6 -156°; C2-C5-C7-C8 55°; C5-C7-C8-C9 43°; C7-C8-C9-C10 64°       4.60

**O=C(C[SiH3])C(=O)CCl**

conformer  shape                                                    energy above the lowest (kJ/mol)
1          O1-C2-C3-Si4 97°; O1-C2-C5-O6 154°; C2-C5-C7-Cl8 -70°    0.00
2          O1-C2-C3-Si4 -91°; O1-C2-C5-O6 -178°; C2-C5-C7-Cl8 180°  0.79
3          O1-C2-C3-Si4 91°; O1-C2-C5-O6 -179°; C2-C5-C7-Cl8 179°   0.84
4          O1-C2-C3-Si4 85°; O1-C2-C5-O6 -160°; C2-C5-C7-Cl8 73°    2.00

**O=C(C[SiH3])C(=O)Cc1ccc(Cl)cc1**

conformer  shape                                                                    energy above the lowest (kJ/mol)
1          O1-C2-C3-Si4 -94°; O1-C2-C5-O6 -153°; C2-C5-C7-C8 73°; C5-C7-C8-C9 83°   0.00
2          O1-C2-C3-Si4 88°; O1-C2-C5-O6 -170°; C2-C5-C7-C8 80°; C5-C7-C8-C9 80°    4.12
3          O1-C2-C3-Si4 88°; O1-C2-C5-O6 -168°; C2-C5-C7-C8 78°; C5-C7-C8-C9 -100°  4.17